Reaction thermochemistry, computed (gas phase, 298.15 K, ±0.7 kcal/mol)

reaction: ΔH (kcal/mol)
C=C1CCN(C=O)C(=O)C1 + O ⇌ O=CN1CCC(CO)CC1=O: -7.6
CC1CCN(C=O)C(=O)C1 + CO ⇌ O=CN1CCC(CO)CC1=O + C: -5.3
O=C(O)N1CCC(CO)CC1=O + O ⇌ O=CN1CCC(CO)CC1=O + OO: 84.9
O=CC1CCN(C=O)C(=O)C1 + [H][H] ⇌ O=CN1CCC(CO)CC1=O: -18.5
O=CN1C(=O)CC(CO)CC1Cl + Cl ⇌ O=CN1CCC(CO)CC1=O + ClCl: 30.7
O=CN1CC(Cl)C(CO)CC1=O + Cl ⇌ O=CN1CCC(CO)CC1=O + ClCl: 30.4